Calculated forces (eV/Å, ±0.009) and positions (Å), distorted molecules. Atoms in the order of the SMILES, hydrogens last

C=C/C=C(\[SiH3])C(=O)CCO

Energy above the relaxed shape: 0.306 eV

atom Fx Fy Fz x y z
C1 0.106 0.011 1.540 0.977 0.766 3.572
C2 -1.089 -0.072 -1.431 1.418 0.658 2.342
C3 1.976 -0.237 -1.042 0.475 0.282 1.291
C4 -1.029 0.393 0.003 0.792 0.134 -0.027
Si5 0.439 -0.780 0.060 2.398 0.518 -0.907
C6 1.723 -0.347 -1.140 -0.283 -0.248 -1.006
O7 -1.033 0.071 1.753 0.074 -0.277 -2.209
C8 -0.309 1.393 -1.860 -1.666 -0.631 -0.536
C9 1.903 0.076 -1.647 -2.543 -1.079 -1.695
O10 -0.366 0.426 0.109 -2.715 -0.058 -2.665
H11 -0.473 -0.024 0.035 -0.023 0.507 3.849
H12 0.155 0.123 0.327 1.637 1.064 4.362
H13 0.720 0.086 -0.292 2.415 0.917 2.096
H14 -1.099 -0.109 0.489 -0.497 0.021 1.601
H15 -0.191 0.356 -0.201 2.309 1.596 -1.872
H16 0.000 0.026 0.035 3.413 0.892 0.098
H17 -0.097 0.242 0.173 2.885 -0.708 -1.601
H18 -0.063 -0.200 0.345 -2.104 0.292 -0.143
H19 0.113 -0.922 1.257 -1.613 -1.384 0.191
H20 -0.019 0.074 0.545 -2.098 -1.939 -2.226
H21 -1.376 -0.301 0.675 -3.505 -1.357 -1.394
H22 0.009 -0.288 0.267 -1.869 0.135 -3.081

CC(C)(C)BCc1ccc(Cl)cc1

Energy above the relaxed shape: 4.961 eV

atom Fx Fy Fz x y z
C1 0.042 0.813 3.997 0.400 -1.662 2.603
C2 -0.311 0.348 -0.935 -0.384 -0.867 1.562
C3 8.862 -9.187 14.651 -0.733 0.599 1.983
C4 5.537 -5.564 0.741 -1.742 -1.494 1.385
B5 -1.543 -1.660 1.812 0.595 -1.063 0.241
C6 -1.167 3.142 0.479 1.691 -0.092 -0.074
C7 1.687 -2.713 1.551 0.969 0.602 -1.281
C8 -0.873 1.317 0.200 0.785 -0.081 -2.485
C9 0.541 -2.103 -0.822 0.061 0.564 -3.465
C10 2.396 -0.759 4.158 -0.471 1.810 -3.310
Cl11 -3.424 2.739 -5.152 -1.253 2.497 -4.467
C12 3.109 -6.536 1.136 -0.267 2.521 -2.150
C13 -2.490 5.590 -0.290 0.483 1.820 -1.118
H14 -0.524 0.011 -1.476 1.317 -1.226 3.110
H15 0.040 -0.359 -0.915 0.617 -2.705 2.452
H16 0.052 0.158 -1.460 -0.187 -1.729 3.598
H17 -2.923 -0.057 -0.136 0.440 0.944 2.225
H18 -4.926 9.264 -11.617 -0.951 1.117 1.334
H19 1.012 -0.301 -2.804 -1.290 0.699 3.048
H20 -3.566 2.820 -4.675 -2.231 -0.948 0.771
H21 -2.113 0.270 4.065 -2.242 -1.567 2.237
H22 -0.641 1.300 -0.818 -1.569 -2.602 1.178
H23 -0.256 1.119 0.461 0.567 -2.166 -0.359
H24 -0.495 -0.942 -1.275 1.986 0.654 0.739
H25 2.845 -1.366 -0.965 2.498 -0.535 -0.491
H26 0.520 -0.944 -0.197 1.098 -1.077 -2.608
H27 -0.039 0.067 0.045 -0.104 0.052 -4.407
H28 -1.596 4.728 0.635 -0.545 3.449 -2.044
H29 0.244 -1.200 -0.398 0.606 2.481 -0.229

N#CCC1=CCC[C@H]1Cl

Energy above the relaxed shape: 1.453 eV

atom Fx Fy Fz x y z
N1 -0.365 -0.349 -0.530 0.228 -1.514 -3.599
C2 1.402 1.336 2.152 0.688 -0.982 -2.690
C3 -2.660 -6.145 1.597 1.353 -0.244 -1.511
C4 -4.410 -1.660 -2.381 0.390 -0.019 -0.368
C5 2.178 -2.111 -6.250 -0.954 -0.403 -0.248
C6 -1.299 4.630 2.597 -1.574 -0.161 0.969
C7 -0.270 0.086 -2.732 -0.577 0.889 1.637
C8 0.987 2.696 3.759 0.759 0.622 0.823
Cl9 0.607 -0.382 0.315 1.768 -0.509 1.802
H10 -0.500 0.729 -0.994 2.148 -0.902 -1.045
H11 2.148 4.387 -1.756 1.698 0.616 -1.817
H12 1.734 1.382 1.783 -1.559 -0.996 -1.096
H13 0.864 -0.500 -0.253 -2.592 0.317 0.920
H14 -0.135 -2.212 1.424 -1.695 -0.991 1.559
H15 0.547 -0.135 1.049 -0.548 0.825 2.690
H16 0.041 -0.655 0.216 -0.896 1.915 1.347
H17 -0.868 -1.096 0.002 1.411 1.550 0.735

c1ccc([C@@H]2C=C[C@H](c3ccccc3)C=C2)cc1

Energy above the relaxed shape: 7.420 eV

atom Fx Fy Fz x y z
C1 -1.157 1.979 -1.628 -0.803 4.338 -1.758
C2 -5.743 -1.223 4.489 0.592 4.222 -2.341
C3 3.946 4.790 -6.497 1.308 3.164 -1.821
C4 2.091 -5.575 2.758 0.747 2.232 -1.140
C5 0.366 1.970 2.065 1.633 0.967 -0.855
C6 -3.171 -7.966 2.955 1.258 -0.132 -1.619
C7 0.959 4.085 -11.120 0.869 -1.424 -0.924
C8 -0.099 -1.298 10.781 1.089 -1.689 0.345
C9 1.606 2.640 -3.208 -0.158 -2.366 1.093
C10 -1.050 0.521 0.727 -0.013 -3.505 1.779
C11 1.210 -6.097 2.936 -1.185 -3.928 2.377
C12 -3.983 1.902 0.027 -2.393 -3.439 2.183
C13 -6.373 -3.240 2.918 -2.467 -2.235 1.394
C14 4.758 2.173 -1.587 -1.419 -1.760 0.860
C15 -4.241 -19.492 7.951 1.477 -0.360 1.278
C16 5.719 20.582 -8.877 1.688 0.572 0.674
C17 -5.364 -0.223 2.624 -0.489 2.269 -0.698
C18 3.853 0.769 -1.123 -1.424 3.319 -0.963
H19 2.137 -2.908 0.793 -1.499 5.343 -2.065
H20 1.458 1.808 -1.754 0.795 4.989 -2.971
H21 -0.771 -0.294 1.385 2.293 3.065 -2.374
H22 0.393 0.353 0.856 2.609 1.231 -1.272
H23 -0.147 0.420 -1.778 1.107 -0.172 -2.644
H24 0.238 1.367 1.363 0.616 -2.268 -1.670
H25 0.177 0.409 -1.168 1.851 -2.422 0.701
H26 0.993 -0.415 -0.043 0.898 -3.988 1.987
H27 0.011 2.433 -1.286 -1.135 -4.954 3.004
H28 2.070 0.603 -0.944 -3.364 -3.844 2.675
H29 0.671 -0.150 0.066 -3.467 -1.789 1.247
H30 0.515 0.278 -0.533 -1.519 -0.831 0.337
H31 -0.094 0.958 -1.041 1.586 -0.687 2.342
H32 -1.057 -1.537 -1.183 2.132 1.507 1.268
H33 0.245 0.311 -0.746 -0.824 1.484 0.014
H34 -0.167 0.071 -0.176 -2.385 3.379 -0.487

CC(=O)N/C=C/CCF

Energy above the relaxed shape: 5.290 eV

atom Fx Fy Fz x y z
C1 -4.083 -2.093 -3.008 0.563 3.526 -1.210
C2 -8.804 7.105 -3.426 1.095 2.133 -0.670
O3 8.841 -3.054 1.013 2.218 2.070 -0.726
N4 1.163 -7.706 3.156 0.042 1.412 -0.384
C5 -0.107 -0.698 0.640 0.383 0.053 0.175
C6 -5.313 17.099 -7.322 -0.460 -0.945 0.653
C7 4.720 -17.753 6.844 -0.151 -1.956 1.260
C8 3.378 1.143 -1.756 -0.822 -3.294 0.460
F9 -0.524 -0.264 0.041 -2.162 -3.188 0.421
H10 -0.597 -0.118 0.991 1.107 3.784 -2.154
H11 4.055 -0.130 0.497 -0.774 3.568 -1.432
H12 0.596 2.413 2.037 0.709 4.176 -0.448
H13 -0.415 1.080 -0.410 -0.929 1.554 -0.478
H14 -1.311 0.773 -0.592 1.485 -0.164 0.326
H15 1.867 -0.820 -0.335 -1.584 -0.606 0.687
H16 0.372 1.067 -1.229 -0.480 -2.214 2.328
H17 -1.613 1.226 0.521 0.956 -2.342 1.150
H18 -0.770 0.881 0.255 -0.443 -4.281 0.830
H19 -1.456 -0.153 2.085 -0.335 -3.200 -0.634

CN(C)[SiH2]OCc1ccco1

Energy above the relaxed shape: 0.416 eV

atom Fx Fy Fz x y z
C1 -0.503 -0.108 0.125 -1.325 -0.065 -1.780
N2 -0.602 1.115 0.872 -1.657 -0.313 -0.398
C3 2.094 0.261 -2.351 -1.494 -1.684 0.032
Si4 1.041 -0.767 -1.291 -1.932 0.928 0.786
O5 -1.592 -0.445 0.806 -0.658 1.198 1.796
C6 0.068 0.508 -2.304 0.565 1.684 1.425
C7 2.024 -1.517 -2.179 1.370 0.685 0.700
C8 -1.507 0.109 2.604 1.957 0.623 -0.584
C9 1.153 -0.143 -1.750 2.606 -0.628 -0.648
C10 -0.490 0.185 0.945 2.469 -1.249 0.523
O11 -0.737 1.000 0.318 1.732 -0.485 1.362
H12 0.751 -0.075 -0.041 -0.311 -0.340 -2.005
H13 -0.201 0.008 -0.067 -1.953 -0.667 -2.439
H14 -0.015 0.075 -0.026 -1.470 0.982 -2.025
H15 -0.017 -0.176 0.095 -2.079 -2.341 -0.614
H16 -1.398 -0.017 0.386 -0.385 -1.956 -0.087
H17 -0.411 -0.408 1.779 -1.799 -1.772 1.021
H18 -0.508 -0.128 0.436 -2.967 0.518 1.689
H19 -0.069 0.134 0.062 -2.193 2.136 -0.014
H20 0.319 -0.415 0.309 0.434 2.563 0.749
H21 0.698 0.589 1.633 1.103 1.999 2.260
H22 -0.008 0.413 -0.457 1.861 1.360 -1.339
H23 -0.187 0.040 0.161 3.184 -0.999 -1.487
H24 0.096 -0.239 -0.067 2.811 -2.170 0.942